# Bond strengths (computed, isolated molecules, 298.15 K, some bonds left out, from a machine-learned potential, ±3 kJ/mol)

## CP(C)Sc1nnno1

bond: radicals formed; bond dissociation enthalpy (kJ/mol)
- C-H: [CH2]P(C)Sc1nnno1 + [H] (hydrogen atom); 412.2
- C-P: [CH3] (methyl radical) + C[P]Sc1nnno1; 304.0
- P-S: C[P]C + [S]c1nnno1; 301.4

## CP(C)c1[nH]nnc1Cl

- C-Cl: CP(C)c1[c]nn[nH]1 + [Cl] (chlorine atom); 423.5
- N-H: CP(C)C1=C(Cl)N=N[N]1 + [H] (hydrogen atom); 416.5
- C-P: C[P]C + Clc1[c][nH]nn1; 414.2
- C-H: [CH2]P(C)c1[nH]nnc1Cl + [H] (hydrogen atom); 412.9
- C-P: [CH3] (methyl radical) + C[P]c1[nH]nnc1Cl; 302.5

## CP(C)c1c(C#N)c(CN)c(C=O)c(Cl)c1SCOc1nn[nH]n1

- C-C: CP(C)c1[c]c(CN)c(C=O)c(Cl)c1SCOc1nn[nH]n1 + [C]#N; 526.4
- C-O: CP(C)c1c(C#N)c(CN)c(C=O)c(Cl)c1SC[O] + [c]1nn[nH]n1; 493.4
- N-H: CP(C)c1c(C#N)c(CN)c(C=O)c(Cl)c1SCOC1=N[N]N=N1 + [H] (hydrogen atom); 451.8
- C-C: CP(C)c1c(C#N)[c]c(C=O)c(Cl)c1SCOc1nn[nH]n1 + [CH2]N; 432.7
- N-H: CP(C)c1c(C#N)c(C[NH])c(C=O)c(Cl)c1SCOc1nn[nH]n1 + [H] (hydrogen atom); 429.6
- C-C: CP(C)c1c(C#N)c(CN)[c]c(Cl)c1SCOc1nn[nH]n1 + [CH]=O (formyl radical); 408.2
- C-H: CP(C)c1c(C#N)c(CN)c(C=O)c(Cl)c1S[CH]Oc1nn[nH]n1 + [H] (hydrogen atom); 401.1
- C-H: [CH2]P(C)c1c(C#N)c(CN)c(C=O)c(Cl)c1SCOc1nn[nH]n1 + [H] (hydrogen atom); 396.5
- C-Cl: CP(C)c1c(SCOc2nn[nH]n2)[c]c(C=O)c(CN)c1C#N + [Cl] (chlorine atom); 386.2
- C-H: CP(C)c1c(C#N)c(CN)c([C]=O)c(Cl)c1SCOc1nn[nH]n1 + [H] (hydrogen atom); 378.8
- C-S: CP(C)c1[c]c(Cl)c(C=O)c(CN)c1C#N + [S]COc1nn[nH]n1; 368.8
- C-P: C[P]C + N#Cc1[c]c(SCOc2nn[nH]n2)c(Cl)c(C=O)c1CN; 354.5
- C-H: CP(C)c1c(C#N)c([CH]N)c(C=O)c(Cl)c1SCOc1nn[nH]n1 + [H] (hydrogen atom); 342.8
- C-N: [CH2]c1c(C#N)c(P(C)C)c(SCOc2nn[nH]n2)c(Cl)c1C=O + [NH2] (amino radical); 334.8
- C-O: [CH2]Sc1c(Cl)c(C=O)c(CN)c(C#N)c1P(C)C + [O]c1nn[nH]n1; 307.5
- C-P: [CH3] (methyl radical) + C[P]c1c(C#N)c(CN)c(C=O)c(Cl)c1SCOc1nn[nH]n1; 289.7
- C-S: CP(C)c1c([S])c(Cl)c(C=O)c(CN)c1C#N + [CH2]Oc1nn[nH]n1; 285.1

## CP(C)c1c(Cl)cccc1P(C)CCc1ccnnc1Cl

- C-H: CP(C)c1c(Cl)[c]ccc1P(C)CCc1ccnnc1Cl + [H] (hydrogen atom); 476.1
- C-H: CP(C)c1c(Cl)c[c]cc1P(C)CCc1ccnnc1Cl + [H] (hydrogen atom); 470.5
- C-H: CP(C)c1c(Cl)cccc1P(C)CCc1[c]cnnc1Cl + [H] (hydrogen atom); 468.8
- C-H: CP(C)c1c(P(C)CCc2ccnnc2Cl)[c]ccc1Cl + [H] (hydrogen atom); 464.2
- C-H: CP(C)c1c(Cl)cccc1P(C)CCc1c[c]nnc1Cl + [H] (hydrogen atom); 458.6
- C-C: [CH2]CP(C)c1cccc(Cl)c1P(C)C + Clc1[c]ccnn1; 443.4
- C-H: [CH2]P(CCc1ccnnc1Cl)c1cccc(Cl)c1P(C)C + [H] (hydrogen atom); 410.7
- C-H: [CH2]P(C)c1c(Cl)cccc1P(C)CCc1ccnnc1Cl + [H] (hydrogen atom); 409.3
- C-H: CP(C)c1c(Cl)cccc1P(C)[CH]Cc1ccnnc1Cl + [H] (hydrogen atom); 403.3
- C-Cl: CP(C)c1c(Cl)cccc1P(C)CCc1[c]nncc1 + [Cl] (chlorine atom); 392.8
- C-Cl: CP(C)c1[c]cccc1P(C)CCc1ccnnc1Cl + [Cl] (chlorine atom); 384.2
- C-H: CP(C)c1c(Cl)cccc1P(C)C[CH]c1ccnnc1Cl + [H] (hydrogen atom); 364.0
- C-P: CP(C)c1[c]cccc1Cl + C[P]CCc1ccnnc1Cl; 346.3
- C-P: C[P]C + CP(CCc1ccnnc1Cl)c1[c]c(Cl)ccc1; 344.3
- C-C: [CH2]P(C)c1cccc(Cl)c1P(C)C + [CH2]c1ccnnc1Cl; 317.9
- C-P: C[P]c1cccc(Cl)c1P(C)C + [CH2]Cc1ccnnc1Cl; 311.1
- C-P: CP(C)c1c(Cl)cccc1[P]CCc1ccnnc1Cl + [CH3] (methyl radical); 298.0
- C-P: [CH3] (methyl radical) + C[P]c1c(Cl)cccc1P(C)CCc1ccnnc1Cl; 294.9

## CP(C)c1c(O)nc(Cl)nc1NC(=O)c1ccc(C(N)=O)nc1

- C-O: CP(C)c1[c]nc(Cl)nc1NC(=O)c1ccc(C(N)=O)nc1 + [OH] (hydroxyl radical); 485.3
- C-H: CP(C)c1c(O)nc(Cl)nc1NC(=O)c1c[c]c(C(N)=O)nc1 + [H] (hydrogen atom); 485.1
- C-H: CP(C)c1c(O)nc(Cl)nc1NC(=O)c1[c]cc(C(N)=O)nc1 + [H] (hydrogen atom); 470.6
- C-N: CP(C)c1[c]nc(Cl)nc1O + [NH]C(=O)c1ccc(C(N)=O)nc1; 457.6
- C-H: CP(C)c1c(O)nc(Cl)nc1NC(=O)c1[c]nc(C(N)=O)cc1 + [H] (hydrogen atom); 444.4
- C-N: CP(C)c1c(O)nc(Cl)nc1NC(=O)c1ccc([C]=O)nc1 + [NH2] (amino radical); 441.4
- N-H: CP(C)c1c(O)nc(Cl)nc1[N]C(=O)c1ccc(C(N)=O)nc1 + [H] (hydrogen atom); 439.9
- C-C: CP(C)c1c(O)nc(Cl)nc1NC(=O)c1cc[c]nc1 + N[C]=O; 417.6
- C-C: CP(C)c1c(O)nc(Cl)nc1N[C]=O + NC(=O)c1cc[c]cn1; 416.9
- C-H: [CH2]P(C)c1c(O)nc(Cl)nc1NC(=O)c1ccc(C(N)=O)nc1 + [H] (hydrogen atom); 408.9
- O-H: CP(C)c1c([O])nc(Cl)nc1NC(=O)c1ccc(C(N)=O)nc1 + [H] (hydrogen atom); 401.7
- C-Cl: CP(C)c1c(O)n[c]nc1NC(=O)c1ccc(C(N)=O)nc1 + [Cl] (chlorine atom); 393.0
- C-N: CP(C)c1c([NH])nc(Cl)nc1O + NC(=O)c1ccc([C]=O)cn1; 368.1
- C-P: C[P]C + NC(=O)c1ccc(C(=O)Nc2[c]c(O)nc(Cl)n2)cn1; 367.0
- C-P: [CH3] (methyl radical) + C[P]c1c(O)nc(Cl)nc1NC(=O)c1ccc(C(N)=O)nc1; 304.2

## CP(C)c1c[nH]cn1

- C-H: CP(C)c1[c][nH]cn1 + [H] (hydrogen atom); 504.7
- C-H: CP(C)c1c[nH][c]n1 + [H] (hydrogen atom); 484.3
- C-H: [CH2]P(C)c1c[nH]cn1 + [H] (hydrogen atom); 413.6
- N-H: CP(C)C1=C[N]C=N1 + [H] (hydrogen atom); 407.0
- C-P: C[P]C + [c]1c[nH]cn1; 387.7
- C-P: [CH3] (methyl radical) + C[P]c1c[nH]cn1; 298.4